# Geometry (calculated, gas phase, Å, at the energy minimum)

## C[S@@](=O)C[C@H](N)[C@@H]1CO1, C5H11NO2S

20
C[S@@](=O)C[C@H](N)[C@@H]1CO1
N -0.6335 1.4555 -1.0331
H 0.0432 -1.4229 3.1592
H -0.9244 -1.0652 0.1191
C 0.3791 0.5575 -0.5093
H -1.4210 0.9307 -1.3917
H 1.1548 1.1644 -0.0379
O 0.3327 1.2693 2.4799
C 0.9922 0.2351 -3.0151
C -0.1286 -0.4424 0.5350
H 1.8012 -0.9055 -1.3304
O 0.0899 -0.7937 -2.5694
H 1.7610 -0.1093 -3.6941
H -0.9686 2.0828 -0.3159
H 0.6845 -1.0738 0.9008
S -0.7897 0.4500 1.9573
C -0.9420 -0.9785 3.0318
H 0.5195 1.1804 -3.2362
C 1.0106 -0.2259 -1.6331
H -1.6430 -1.6891 2.5969
H -1.3178 -0.6192 3.9862

Rotational constants (GHz): 3.405, 0.686, 0.641

## C[S@@](=O)C[C@H](N)[C@H]1CO1, C5H11NO2S

20
C[S@@](=O)C[C@H](N)[C@H]1CO1
H -1.1650 0.1105 2.0296
H -0.9564 1.6240 -1.4163
S -2.3911 -0.4525 0.0494
C -1.9869 -0.5618 1.7948
C 1.6389 -0.2552 -0.6820
C 0.2491 0.2890 -0.4960
H -1.7318 -1.5912 2.0397
H 0.6255 2.0302 -1.4816
O -2.6300 0.9899 -0.2333
H 2.5724 1.0489 0.8222
H -2.8814 -0.2592 2.3327
O 2.1546 -0.9970 0.4229
H 0.2036 0.7163 0.5141
H -0.8922 -1.1155 -1.6485
C 2.7581 0.2622 0.1010
H -0.4045 -1.7405 -0.0545
C -0.7480 -0.8596 -0.5988
H 1.8411 -0.6903 -1.6552
H 3.7653 0.1968 -0.2884
N -0.0213 1.2549 -1.5519

Rotational constants (GHz): 2.552, 0.823, 0.706